Conformers (computed, isolated molecules, atoms numbered as in the SMILES, hydrogens last, from a machine-learned potential, ±0.004 eV)

C[Si](C)(C)c1nnc(CO)o1

conformer	shape	energy above the lowest (eV)
1	C1-Si2-C5-N6 -121°; N7-C8-C9-O10 3°; C8-C9-O10-H23 -4°; hydrogen bond O10-H···N7 2.17 Å	0.000
2	C1-Si2-C5-N6 -69°; N7-C8-C9-O10 -123°; C8-C9-O10-H23 -65°	0.071
3	C1-Si2-C5-N6 -174°; N7-C8-C9-O10 -122°; C8-C9-O10-H23 -176°	0.113

C[Si](C)(C)c1nnc(N(CCO)CC(=O)[C@H]2CCOC2)[nH]1

conformer	shape	energy above the lowest (eV)
1	C1-Si2-C5-N6 -30°; N7-C8-N9-C10 7°; C8-N9-C10-C11 -65°; N9-C10-C11-O12 95°; C10-C11-O12-H35 -51°; hydrogen bond O12-H···N7 1.89 Å; hydrogen bond N21-H···O19 1.91 Å	0.000
2	C1-Si2-C5-N6 147°; N7-C8-N9-C10 19°; C8-N9-C10-C11 -75°; N9-C10-C11-O12 86°; C10-C11-O12-H35 -40°; hydrogen bond O12-H···N7 1.86 Å; hydrogen bond N21-H···O15 1.99 Å	0.076
3	C1-Si2-C5-N6 -60°; N7-C8-N9-C10 129°; C8-N9-C10-C11 58°; N9-C10-C11-O12 39°; C10-C11-O12-H35 3°; hydrogen bond N21-H···O12 2.11 Å	0.154
4	C1-Si2-C5-N6 -142°; N7-C8-N9-C10 4°; C8-N9-C10-C11 131°; N9-C10-C11-O12 58°; C10-C11-O12-H35 66°; hydrogen bond N21-H···O15 1.96 Å	0.160
5	C1-Si2-C5-N6 -23°; N7-C8-N9-C10 162°; C8-N9-C10-C11 74°; N9-C10-C11-O12 -87°; C10-C11-O12-H35 -84°; hydrogen bond N21-H···O12 1.87 Å	0.179

C[Si](C)(C)c1nnc(OC(F)(F)F)[nH]1

conformer	shape	energy above the lowest (eV)
1	C1-Si2-C5-N6 -179°; N7-C8-O9-C10 0°; C8-O9-C10-F11 -62°	0.000
2	C1-Si2-C5-N6 -56°; N7-C8-O9-C10 110°; C8-O9-C10-F11 -175°	0.029